A distorted molecule: calculated positions (Å) and forces (eV/Å, ±0.009); atoms in the order of the SMILES, hydrogens last

## O=C1C[C@H](S)CO1

Energy above the relaxed shape: 2.04 eV

{"atoms": ["O", "C", "C", "C", "S", "C", "O", "H", "H", "H", "H", "H", "H"],
 "positions": [[-0.43, -2.71, -0.75], [-0.29, -1.54, -0.56], [0.33, -0.84, 0.64], [0.33, 0.55, 0.26], [0.73, 1.9, 1.3], [-0.49, 0.72, -0.93], [-0.71, -0.6, -1.45], [1.19, -1.39, 1.0], [-0.42, -0.81, 1.44], [1.59, 0.55, -0.4], [-0.49, 1.73, 1.81], [-1.41, 1.07, -0.46], [-0.22, 1.37, -1.75]],
 "forces": [[0.05, -0.01, 0.02], [0.01, 0.0, -0.07], [-2.08, -1.41, 1.33], [9.48, 1.1, -3.9], [-1.21, -0.21, 0.46], [-2.87, -0.01, -0.12], [0.11, 0.08, 0.04], [0.17, 0.52, -0.06], [-0.31, -1.11, 0.42], [-2.74, 0.08, 1.52], [-0.11, 0.77, 0.76], [-0.93, 0.16, -0.78], [0.41, 0.04, 0.38]]}